# Bond dissociation enthalpies of C[Si](C)(C)NC(=O)O (computed, gas phase, 298.15 K, machine-learned potential, ±1.9 kJ/mol)

bond,radicals formed,bond dissociation enthalpy (kJ/mol)
N-Si,C[Si](C)C + [NH]C(=O)O,506
N-H,C[Si](C)(C)[N]C(=O)O + [H],473
C-N,C[Si](C)(C)[NH] + O=[C]O,469
C-O,C[Si](C)(C)N[C]=O + [OH],459
O-H,C[Si](C)(C)NC([O])=O + [H],458
C-H,[CH2][Si](C)(C)NC(=O)O + [H],425
C-Si,[CH3] + C[Si](C)NC(=O)O,396